Calculated conformers of CC(=O)NCC(=O)P(C)C (isolated molecules, atoms numbered as in the SMILES, hydrogens last, ±0.1 kcal/mol):

conformer: shape | ΔE (kcal/mol)
- 1: C1-C2-N4-C5 -178°; C2-N4-C5-C6 173°; N4-C5-C6-O7 -5°; C5-C6-P8-C9 48° | 0.00
- 2: C1-C2-N4-C5 -179°; C2-N4-C5-C6 -178°; N4-C5-C6-O7 5°; C5-C6-P8-C9 -46° | 0.02
- 3: C1-C2-N4-C5 -170°; C2-N4-C5-C6 67°; N4-C5-C6-O7 28°; C5-C6-P8-C9 164° | 0.59
- 4: C1-C2-N4-C5 171°; C2-N4-C5-C6 -67°; N4-C5-C6-O7 -28°; C5-C6-P8-C9 -60° | 0.63